Conformers (calculated, isolated molecules, atoms numbered as in the SMILES, hydrogens last, from a machine-learned potential, ±0.4 kJ/mol)

**CC[C@H]1N[C@H]1c1ccncc1**

{"conformer": "1", "shape": "C1-C2-C3-N4 -156°; N4-C5-C6-C7 -2°", "delta_e_kj_per_mol": 0.0}
{"conformer": "2", "shape": "C1-C2-C3-N4 79°; N4-C5-C6-C7 177°", "delta_e_kj_per_mol": 0.8}
{"conformer": "3", "shape": "C1-C2-C3-N4 -161°; N4-C5-C6-C7 -4°", "delta_e_kj_per_mol": 10.4}
{"conformer": "4", "shape": "C1-C2-C3-N4 76°; N4-C5-C6-C7 -14°", "delta_e_kj_per_mol": 12.3}
{"conformer": "5", "shape": "C1-C2-C3-N4 -13°; N4-C5-C6-C7 -38°", "delta_e_kj_per_mol": 22.4}

**CC(=O)OCSC(=O)CBr**

{"conformer": "1", "shape": "C1-C2-O4-C5 -179°; C2-O4-C5-S6 77°; O4-C5-S6-C7 87°; C5-S6-C7-O8 4°; S6-C7-C9-Br10 -26°", "delta_e_kj_per_mol": 0.0}
{"conformer": "2", "shape": "C1-C2-O4-C5 -177°; C2-O4-C5-S6 177°; O4-C5-S6-C7 -81°; C5-S6-C7-O8 0°; S6-C7-C9-Br10 81°", "delta_e_kj_per_mol": 7.2}
{"conformer": "3", "shape": "C1-C2-O4-C5 -176°; C2-O4-C5-S6 177°; O4-C5-S6-C7 -82°; C5-S6-C7-O8 2°; S6-C7-C9-Br10 91°", "delta_e_kj_per_mol": 7.2}
{"conformer": "4", "shape": "C1-C2-O4-C5 -177°; C2-O4-C5-S6 178°; O4-C5-S6-C7 -81°; C5-S6-C7-O8 -5°; S6-C7-C9-Br10 164°", "delta_e_kj_per_mol": 8.9}
{"conformer": "5", "shape": "C1-C2-O4-C5 178°; C2-O4-C5-S6 177°; O4-C5-S6-C7 -179°; C5-S6-C7-O8 2°; S6-C7-C9-Br10 92°", "delta_e_kj_per_mol": 16.9}